Conformers, calculated (gas phase, atoms numbered as in the SMILES, hydrogens last, from a machine-learned potential, ±0.004 eV)

**O=C(OC[C@@H](O)c1ncc[nH]1)[C@H]1CC[C@@H](C(F)(F)F)[C@@H]1C(F)(F)F**

conformer: shape, relative energy (eV)
1: O1-C2-O3-C4 0°; C2-O3-C4-C5 69°; O3-C4-C5-O6 -88°; C4-C5-O6-H28 35°; C4-C5-C7-N8 46°; hydrogen bond O6-H···O1 1.83 Å, 0.000
2: O1-C2-O3-C4 1°; C2-O3-C4-C5 -173°; O3-C4-C5-O6 63°; C4-C5-O6-H28 -54°; C4-C5-C7-N8 61°, 0.172
3: O1-C2-O3-C4 6°; C2-O3-C4-C5 -75°; O3-C4-C5-O6 86°; C4-C5-O6-H28 -33°; C4-C5-C7-N8 52°; hydrogen bond O6-H···O1 1.84 Å, 0.209

**O=C(OC[C@@H](O)c1ncc[nH]1)[C@H]1CC[C@@H](C(F)(F)F)[C@H]1C(F)(F)F**

1: O1-C2-O3-C4 -1°; C2-O3-C4-C5 81°; O3-C4-C5-O6 60°; C4-C5-O6-H28 -73°; C4-C5-C7-N8 39°, 0.000
2: O1-C2-O3-C4 -4°; C2-O3-C4-C5 85°; O3-C4-C5-O6 -73°; C4-C5-O6-H28 7°; C4-C5-C7-N8 51°; hydrogen bond O6-H···O1 1.94 Å, 0.017
3: O1-C2-O3-C4 -11°; C2-O3-C4-C5 88°; O3-C4-C5-O6 -65°; C4-C5-O6-H28 -6°; C4-C5-C7-N8 56°; hydrogen bond O6-H···O1 1.89 Å, 0.044
4: O1-C2-O3-C4 -12°; C2-O3-C4-C5 77°; O3-C4-C5-O6 -81°; C4-C5-O6-H28 26°; C4-C5-C7-N8 49°; hydrogen bond O6-H···O1 1.81 Å, 0.049

**O=C(OC[C@@]12CCCC[C@H]1CC2)c1nc[nH]n1**

1: O1-C2-O3-C4 -1°; C2-O3-C4-C5 -179°; O3-C4-C5-C6 68°; O1-C2-C13-N14 -180°; C4 on C5 axial; C12 on C5 equatorial; C11 on C10 equatorial, 0.000
2: O1-C2-O3-C4 1°; C2-O3-C4-C5 112°; O3-C4-C5-C6 68°; O1-C2-C13-N14 177°; C4 on C5 axial; C12 on C5 equatorial; C11 on C10 equatorial, 0.017
3: O1-C2-O3-C4 1°; C2-O3-C4-C5 -179°; O3-C4-C5-C6 -174°; O1-C2-C13-N14 3°; C4 on C5 axial; C12 on C5 equatorial; C11 on C10 equatorial, 0.074
4: O1-C2-O3-C4 0°; C2-O3-C4-C5 173°; O3-C4-C5-C6 -174°; O1-C2-C13-N14 -4°; C4 on C5 axial; C12 on C5 equatorial; C11 on C10 equatorial, 0.077

**O=C(OCC1CC1)c1ccco1**

1: O1-C2-O3-C4 3°; C2-O3-C4-C5 94°; O3-C4-C5-C6 -85°; O1-C2-C8-C9 -179°, 0.000
2: O1-C2-O3-C4 1°; C2-O3-C4-C5 78°; O3-C4-C5-C6 145°; O1-C2-C8-C9 0°, 0.001
3: O1-C2-O3-C4 1°; C2-O3-C4-C5 -180°; O3-C4-C5-C6 151°; O1-C2-C8-C9 -1°, 0.010
4: O1-C2-O3-C4 -1°; C2-O3-C4-C5 -179°; O3-C4-C5-C6 -151°; O1-C2-C8-C9 -179°, 0.012
5: O1-C2-O3-C4 0°; C2-O3-C4-C5 180°; O3-C4-C5-C6 36°; O1-C2-C8-C9 0°, 0.036